**Vibrations, computed (gas phase, harmonic)**

**CC(=O)O[C@H](C[S@@](C)=O)N(C)C, C7H15NO3S**

Harmonic vibrations (cm^-1): 46, 53, 70, 73, 81, 100, 123, 180, 215, 224, 231, 239, 277, 299, 327, 343, 370, 393, 456, 546, 577, 611, 627, 690, 777, 816, 893, 909, 952, 960, 1005, 1032, 1067, 1070, 1074, 1101, 1121, 1132, 1185, 1194, 1230, 1276, 1286, 1332, 1347, 1370, 1411, 1435, 1447, 1455, 1464, 1479, 1480, 1484, 1488, 1492, 1509, 1513, 1528, 1784, 2984, 2999, 3044, 3064, 3066, 3086, 3100, 3122, 3131, 3137, 3143, 3145, 3153, 3160, 3181
Zero-point energy: 591 kJ/mol
Entropy at 298.15 K (vibrations below 60 cm^-1 counted as 60): 514.5 J/(mol K)
Rotational constants (GHz): 0.962, 0.622, 0.473

**CN(C)c1ccc(CC(=O)O)cc1, C10H13NO2**

Harmonic vibrations (cm^-1): 14, 36, 54, 67, 125, 175, 180, 227, 242, 334, 371, 383, 418, 427, 481, 498, 535, 578, 618, 650, 693, 726, 780, 820, 824, 861, 902, 952, 957, 970, 971, 1030, 1085, 1124, 1134, 1155, 1158, 1196, 1215, 1236, 1243, 1268, 1319, 1344, 1362, 1378, 1387, 1447, 1465, 1482, 1486, 1497, 1504, 1518, 1536, 1566, 1617, 1667, 1815, 2982, 2987, 3079, 3089, 3090, 3134, 3142, 3143, 3176, 3177, 3223, 3224, 3771
Zero-point energy: 570 kJ/mol
Entropy at 298.15 K (vibrations below 60 cm^-1 counted as 60): 473.1 J/(mol K)
Rotational constants (GHz): 1.977, 0.372, 0.346

**COc1ccc(-c2cccc(C3CCC3)c2)cc1, C17H18O**

Harmonic vibrations (cm^-1): 28, 44, 55, 77, 100, 122, 130, 180, 209, 255, 260, 288, 309, 330, 351, 425, 443, 466, 489, 534, 553, 581, 617, 647, 658, 712, 717, 739, 772, 787, 809, 824, 826, 849, 904, 910, 922, 936, 938, 955, 955, 979, 993, 1013, 1023, 1032, 1042, 1062, 1087, 1106, 1129, 1139, 1183, 1187, 1198, 1205, 1213, 1219, 1246, 1254, 1261, 1271, 1282, 1285, 1302, 1320, 1333, 1335, 1348, 1374, 1441, 1474, 1481, 1484, 1492, 1506, 1517, 1519, 1522, 1559, 1619, 1634, 1652, 1663, 3021, 3053, 3061, 3064, 3069, 3089, 3116, 3122, 3135, 3157, 3165, 3171, 3181, 3184, 3185, 3198, 3206, 3218
Zero-point energy: 802 kJ/mol
Entropy at 298.15 K (vibrations below 60 cm^-1 counted as 60): 527.9 J/(mol K)
Rotational constants (GHz): 1.253, 0.157, 0.146

**C=C[C@H](CC(=O)O)C[C@@H](C=C)c1ccncc1, C14H17NO2**

Harmonic vibrations (cm^-1): 25, 29, 43, 53, 67, 76, 102, 123, 151, 170, 227, 256, 262, 292, 331, 368, 383, 384, 440, 485, 533, 552, 574, 607, 644, 664, 669, 677, 697, 759, 791, 837, 853, 886, 899, 906, 936, 937, 959, 980, 1003, 1006, 1013, 1018, 1028, 1037, 1076, 1093, 1101, 1118, 1141, 1162, 1178, 1193, 1223, 1245, 1254, 1263, 1293, 1294, 1319, 1331, 1340, 1353, 1365, 1382, 1398, 1438, 1446, 1458, 1459, 1473, 1493, 1531, 1608, 1645, 1688, 1690, 1810, 3033, 3045, 3046, 3051, 3087, 3093, 3138, 3145, 3147, 3156, 3166, 3173, 3184, 3197, 3237, 3239, 3767
Zero-point energy: 745 kJ/mol
Entropy at 298.15 K (vibrations below 60 cm^-1 counted as 60): 554.7 J/(mol K)
Rotational constants (GHz): 0.565, 0.308, 0.272

**N[C@](O)(Cc1cccs1)c1ccc(F)cc1, C12H12FNOS**

Harmonic vibrations (cm^-1): 34, 35, 53, 77, 108, 176, 212, 265, 270, 296, 347, 372, 393, 403, 414, 428, 478, 502, 511, 530, 577, 588, 623, 643, 690, 713, 740, 756, 771, 833, 835, 847, 858, 865, 873, 910, 921, 932, 971, 990, 1035, 1047, 1069, 1097, 1113, 1122, 1175, 1184, 1208, 1246, 1263, 1268, 1297, 1317, 1319, 1328, 1395, 1431, 1443, 1471, 1480, 1551, 1575, 1642, 1652, 1662, 3064, 3120, 3202, 3207, 3210, 3217, 3225, 3228, 3256, 3496, 3588, 3788
Zero-point energy: 573 kJ/mol
Entropy at 298.15 K (vibrations below 60 cm^-1 counted as 60): 498.0 J/(mol K)
Rotational constants (GHz): 1.532, 0.208, 0.197

**C=C[C@H](O)[C@H](O)C[Si](C)(C)C, C8H18O2Si**

Harmonic vibrations (cm^-1): 35, 55, 71, 102, 108, 148, 162, 171, 175, 186, 192, 223, 224, 248, 272, 318, 343, 368, 390, 476, 497, 615, 661, 677, 687, 701, 709, 719, 744, 786, 818, 858, 866, 879, 885, 954, 959, 1028, 1036, 1056, 1112, 1139, 1191, 1207, 1260, 1284, 1285, 1292, 1305, 1313, 1335, 1380, 1397, 1429, 1457, 1458, 1463, 1464, 1469, 1474, 1475, 1480, 1691, 2996, 3018, 3022, 3024, 3026, 3029, 3070, 3105, 3106, 3107, 3108, 3115, 3130, 3141, 3173, 3235, 3798, 3844
Zero-point energy: 651 kJ/mol
Entropy at 298.15 K (vibrations below 60 cm^-1 counted as 60): 521.7 J/(mol K)
Rotational constants (GHz): 1.533, 0.490, 0.446